Computed enthalpies of homolysis of O=C1OC(c2ccccc2)CC1c1ccccc1 (gas phase, 298.15 K, from a machine-learned potential, ±0.7 kcal/mol):

bond  radicals formed                                      enthalpy of homolysis (kcal/mol)
C-H   O=C1OC(c2ccccc2)C[C]1c1ccccc1 + hydrogen atom, [H]   82.0
C-H   O=C1O[C](c2ccccc2)CC1c1ccccc1 + hydrogen atom, [H]   84.9
C-C   O=C1[CH]CC(c2ccccc2)O1 + phenyl radical, [c]1ccccc1  97.3
C-H   O=C1OC(c2ccccc2)[CH]C1c1ccccc1 + hydrogen atom, [H]  99.0
C-C   O=C1O[CH]CC1c1ccccc1 + phenyl radical, [c]1ccccc1    101.7
C-H   O=C1OC(c2ccccc2)CC1c1[c]cccc1 + hydrogen atom, [H]   112.0
C-H   O=C1OC(c2[c]cccc2)CC1c1ccccc1 + hydrogen atom, [H]   112.7
C-H   O=C1OC(c2ccccc2)CC1c1c[c]ccc1 + hydrogen atom, [H]   112.8
C-H   O=C1OC(c2c[c]ccc2)CC1c1ccccc1 + hydrogen atom, [H]   112.8
C-H   O=C1OC(c2ccccc2)CC1c1cc[c]cc1 + hydrogen atom, [H]   113.0
C-H   O=C1OC(c2cc[c]cc2)CC1c1ccccc1 + hydrogen atom, [H]   113.1